# Acidities of CC(C)CC(C)(C)S (calculated, gas phase, 298.15 K, ±0.5 kcal/mol)

ion formed         atom  deprotonation enthalpy (kcal/mol)
CC(C)CC(C)(C)[S-]  S     350.5